Computed conformers (gas phase, atoms numbered as in the SMILES, hydrogens last, ±0.1 kcal/mol)

**Cc1cccc(Cl)c1S(=O)(=O)Nc1cnncn1**

{"conformer": "1", "shape": "C6-C8-S9-O10 -170°; C8-S9-N12-C13 -57°; S9-N12-C13-C14 -27°", "delta_e_kcal_per_mol": 0.00}
{"conformer": "2", "shape": "C6-C8-S9-O10 -176°; C8-S9-N12-C13 -55°; S9-N12-C13-C14 173°", "delta_e_kcal_per_mol": 1.10}
{"conformer": "3", "shape": "C6-C8-S9-O10 127°; C8-S9-N12-C13 52°; S9-N12-C13-C14 27°", "delta_e_kcal_per_mol": 2.52}

**Cc1cccc(F)c1C(C)(C)CNO**

{"conformer": "1", "shape": "C6-C8-C9-C10 -56°; C8-C9-C12-N13 41°; C9-C12-N13-O14 57°; C12-N13-O14-H30 127°", "delta_e_kcal_per_mol": 0.00}
{"conformer": "2", "shape": "C6-C8-C9-C10 54°; C8-C9-C12-N13 -58°; C9-C12-N13-O14 176°; C12-N13-O14-H30 124°", "delta_e_kcal_per_mol": 0.07}
{"conformer": "3", "shape": "C6-C8-C9-C10 174°; C8-C9-C12-N13 -57°; C9-C12-N13-O14 94°; C12-N13-O14-H30 -111°", "delta_e_kcal_per_mol": 0.11}
{"conformer": "4", "shape": "C6-C8-C9-C10 -175°; C8-C9-C12-N13 63°; C9-C12-N13-O14 180°; C12-N13-O14-H30 120°", "delta_e_kcal_per_mol": 1.43}
{"conformer": "5", "shape": "C6-C8-C9-C10 133°; C8-C9-C12-N13 58°; C9-C12-N13-O14 -174°; C12-N13-O14-H30 -126°", "delta_e_kcal_per_mol": 1.52}

**Cc1cccc(N(C)C(=O)c2ccccc2)c1**

{"conformer": "1", "shape": "C5-C6-N7-C8 -112°; C6-N7-C9-O10 -155°; N7-C9-C11-C12 36°", "delta_e_kcal_per_mol": 0.00}
{"conformer": "2", "shape": "C5-C6-N7-C8 -49°; C6-N7-C9-O10 167°; N7-C9-C11-C12 -44°", "delta_e_kcal_per_mol": 0.27}
{"conformer": "3", "shape": "C5-C6-N7-C8 -125°; C6-N7-C9-O10 -165°; N7-C9-C11-C12 43°", "delta_e_kcal_per_mol": 0.53}
{"conformer": "4", "shape": "C5-C6-N7-C8 -22°; C6-N7-C9-O10 -10°; N7-C9-C11-C12 140°", "delta_e_kcal_per_mol": 3.55}

**Cc1cccc(N(C)C)c1N(C)CC(=O)c1ccc([N+](=O)[O-])cc1**

{"conformer": "1", "shape": "C5-C6-N7-C8 100°; C6-C10-N11-C12 134°; C10-N11-C13-C14 106°; N11-C13-C14-O15 38°; C13-C14-C16-C17 -6°", "delta_e_kcal_per_mol": 0.00}
{"conformer": "2", "shape": "C5-C6-N7-C8 -30°; C6-C10-N11-C12 114°; C10-N11-C13-C14 96°; N11-C13-C14-O15 39°; C13-C14-C16-C17 176°", "delta_e_kcal_per_mol": 0.10}
{"conformer": "3", "shape": "C5-C6-N7-C8 -22°; C6-C10-N11-C12 113°; C10-N11-C13-C14 -39°; N11-C13-C14-O15 141°; C13-C14-C16-C17 -34°", "delta_e_kcal_per_mol": 0.27}
{"conformer": "4", "shape": "C5-C6-N7-C8 -110°; C6-C10-N11-C12 -130°; C10-N11-C13-C14 -174°; N11-C13-C14-O15 -117°; C13-C14-C16-C17 -173°", "delta_e_kcal_per_mol": 0.58}
{"conformer": "5", "shape": "C5-C6-N7-C8 64°; C6-C10-N11-C12 -77°; C10-N11-C13-C14 58°; N11-C13-C14-O15 5°; C13-C14-C16-C17 -4°", "delta_e_kcal_per_mol": 2.19}

**Cc1cccc(N(/C=N/O)OC(F)F)c1**

{"conformer": "1", "shape": "C5-C6-N7-C8 -107°; C6-N7-C8-N9 -12°; C8-N9-O10-H23 -178°; C6-N7-O11-C12 109°; N7-O11-C12-F13 -168°", "delta_e_kcal_per_mol": 0.00}
{"conformer": "2", "shape": "C5-C6-N7-C8 -77°; C6-N7-C8-N9 11°; C8-N9-O10-H23 178°; C6-N7-O11-C12 -109°; N7-O11-C12-F13 -76°", "delta_e_kcal_per_mol": 0.02}
{"conformer": "3", "shape": "C5-C6-N7-C8 -53°; C6-N7-C8-N9 -160°; C8-N9-O10-H23 -177°; C6-N7-O11-C12 -119°; N7-O11-C12-F13 -170°", "delta_e_kcal_per_mol": 0.13}
{"conformer": "4", "shape": "C5-C6-N7-C8 130°; C6-N7-C8-N9 -161°; C8-N9-O10-H23 -176°; C6-N7-O11-C12 -119°; N7-O11-C12-F13 -170°", "delta_e_kcal_per_mol": 0.22}
{"conformer": "5", "shape": "C5-C6-N7-C8 129°; C6-N7-C8-N9 -160°; C8-N9-O10-H23 -176°; C6-N7-O11-C12 -119°; N7-O11-C12-F13 -170°", "delta_e_kcal_per_mol": 0.25}

**Cc1cccc(N(/C=N\O)OC(F)F)c1**

{"conformer": "1", "shape": "C5-C6-N7-C8 -53°; C6-N7-C8-N9 174°; C8-N9-O10-H23 -180°; C6-N7-O11-C12 -107°; N7-O11-C12-F13 -167°", "delta_e_kcal_per_mol": 0.00}
{"conformer": "2", "shape": "C5-C6-N7-C8 125°; C6-N7-C8-N9 174°; C8-N9-O10-H23 -179°; C6-N7-O11-C12 -107°; N7-O11-C12-F13 -169°", "delta_e_kcal_per_mol": 0.10}
{"conformer": "3", "shape": "C5-C6-N7-C8 175°; C6-N7-C8-N9 -65°; C8-N9-O10-H23 -175°; C6-N7-O11-C12 128°; N7-O11-C12-F13 60°", "delta_e_kcal_per_mol": 0.72}
{"conformer": "4", "shape": "C5-C6-N7-C8 -6°; C6-N7-C8-N9 70°; C8-N9-O10-H23 176°; C6-N7-O11-C12 -127°; N7-O11-C12-F13 -78°", "delta_e_kcal_per_mol": 1.14}
{"conformer": "5", "shape": "C5-C6-N7-C8 -5°; C6-N7-C8-N9 71°; C8-N9-O10-H23 178°; C6-N7-O11-C12 -127°; N7-O11-C12-F13 -162°", "delta_e_kcal_per_mol": 1.45}